Deprotonation enthalpies, computed (gas phase, 298.15 K, from a machine-learned potential, ±0.5 kcal/mol)

**CC(CC(F)(F)F)CS(C)(=O)=O**

| ion formed | atom | deprotonation enthalpy (kcal/mol) |
| --- | --- | --- |
| CC([CH-]S(C)(=O)=O)CC(F)(F)F | C | 359.3 |
| [CH2-]S(=O)(=O)CC(C)CC(F)(F)F | C | 359.7 |

**CC(CC(N)=O)CC(N)=O**

| ion formed | atom | deprotonation enthalpy (kcal/mol) |
| --- | --- | --- |
| CC(CC([NH-])=O)CC(N)=O | N | 350.5 |
| CC([CH-]C(N)=O)CC(N)=O | C | 364.2 |

**CC(CC(N)=O)CN(C)C**

| ion formed | atom | deprotonation enthalpy (kcal/mol) |
| --- | --- | --- |
| CC(CC([NH-])=O)CN(C)C | N | 361.9 |
| CC([CH-]C(N)=O)CN(C)C | C | 374.4 |

**CC(CC(N)=O)CS(C)(=O)=O**

| ion formed | atom | deprotonation enthalpy (kcal/mol) |
| --- | --- | --- |
| CC(CC([NH-])=O)CS(C)(=O)=O | N | 351.9 |
| [CH2-]S(=O)(=O)CC(C)CC(N)=O | C | 356.4 |
| CC([CH-]S(C)(=O)=O)CC(N)=O | C | 358.8 |
| CC([CH-]C(N)=O)CS(C)(=O)=O | C | 359.9 |

**CC(CC(N)=O)C[N+](=O)[O-]**

| ion formed | atom | deprotonation enthalpy (kcal/mol) |
| --- | --- | --- |
| CC([CH-][N+](=O)[O-])CC(N)=O | C | 342.1 |
| CC(CC([NH-])=O)C[N+](=O)[O-] | N | 350.9 |
| CC([CH-]C(N)=O)C[N+](=O)[O-] | C | 361.0 |

**CC(CC=O)CC(F)(F)F**

| ion formed | atom | deprotonation enthalpy (kcal/mol) |
| --- | --- | --- |
| CC([CH-]C=O)CC(F)(F)F | C | 354.2 |